# Isomers of C9H11FO, computed (gas phase, 298.15 K, machine-learned potential, ±0.5 kcal/mol)

isomer                  relative enthalpy (kcal/mol)
C[C@@H](O)Cc1ccc(F)cc1  0.0
C[C@@H](CO)c1ccc(F)cc1  3.4
OCCCc1cccc(F)c1         4.3
OCCCc1ccc(F)cc1         4.7
CCCOc1cccc(F)c1         8.9
CCc1cc(F)cc(OC)c1       9.5
FCCCOc1ccccc1           11.3
COc1cccc(CCF)c1         12.0
COC[C@@H](F)c1ccccc1    15.5
FCCOCc1ccccc1           16.3
CC(=O)C/C=C/C=C/C=C\F   36.4
C#CCC(=C)CO/C=C/CF      80.7